# Conformers, computed (gas phase, atoms numbered as in the SMILES, hydrogens last, ±0.1 kcal/mol)

## C[C@H]1CCC[C@](Br)(OC(=O)C(=O)n2nnc(F)n2)CC1

| conformer | shape | ΔE (kcal/mol) |
| --- | --- | --- |
| 1 | C5-C6-O8-C9 -180°; C6-O8-C9-O10 0°; O8-C9-C11-O12 -89°; C9-C11-N13-N14 -5° | 0.00 |
| 2 | C5-C6-O8-C9 -179°; C6-O8-C9-O10 -1°; O8-C9-C11-O12 -79°; C9-C11-N13-N14 173° | 0.52 |
| 3 | C5-C6-O8-C9 59°; C6-O8-C9-O10 0°; O8-C9-C11-O12 83°; C9-C11-N13-N14 7° | 0.76 |
| 4 | C5-C6-O8-C9 54°; C6-O8-C9-O10 3°; O8-C9-C11-O12 -93°; C9-C11-N13-N14 176° | 1.53 |
| 5 | C5-C6-O8-C9 177°; C6-O8-C9-O10 -4°; O8-C9-C11-O12 96°; C9-C11-N13-N14 4° | 1.58 |

## C[C@H]1CCC[C@@](Br)(OC(=O)C(=O)n2nnc(F)n2)CC1

| conformer | shape | ΔE (kcal/mol) |
| --- | --- | --- |
| 1 | C5-C6-O8-C9 -51°; C6-O8-C9-O10 -6°; O8-C9-C11-O12 103°; C9-C11-N13-N14 -180° | 0.00 |
| 2 | C5-C6-O8-C9 -53°; C6-O8-C9-O10 0°; O8-C9-C11-O12 -82°; C9-C11-N13-N14 -8° | 0.13 |
| 3 | C5-C6-O8-C9 -178°; C6-O8-C9-O10 4°; O8-C9-C11-O12 -100°; C9-C11-N13-N14 -1° | 0.19 |
| 4 | C5-C6-O8-C9 -176°; C6-O8-C9-O10 -1°; O8-C9-C11-O12 80°; C9-C11-N13-N14 -173° | 1.45 |
| 5 | C5-C6-O8-C9 179°; C6-O8-C9-O10 0°; O8-C9-C11-O12 77°; C9-C11-N13-N14 -170° | 2.18 |

## C[C@H]1CCC[C@H]([C@@H](C(=O)O)C(=O)c2nonc2O)C1

| conformer | shape | ΔE (kcal/mol) |
| --- | --- | --- |
| 1 | C5-C6-C7-C8 54°; C6-C7-C8-O9 -125°; C7-C8-O10-H32 180°; C6-C7-C11-O12 -50°; C7-C11-C13-N14 -2°; C1 on C2 axial; C7 on C6 equatorial; hydrogen bond O18-H···O12 1.99 Å | 0.00 |
| 2 | C5-C6-C7-C8 -41°; C6-C7-C8-O9 88°; C7-C8-O10-H32 -179°; C6-C7-C11-O12 -8°; C7-C11-C13-N14 -4°; C1 on C2 equatorial; C7 on C6 axial; hydrogen bond O18-H···O12 2.01 Å | 1.82 |
| 3 | C5-C6-C7-C8 -44°; C6-C7-C8-O9 -87°; C7-C8-O10-H32 180°; C6-C7-C11-O12 -9°; C7-C11-C13-N14 -2°; C1 on C2 equatorial; C7 on C6 axial; hydrogen bond O18-H···O12 2.00 Å | 1.99 |
| 4 | C5-C6-C7-C8 67°; C6-C7-C8-O9 9°; C7-C8-O10-H32 -178°; C6-C7-C11-O12 -71°; C7-C11-C13-N14 2°; hydrogen bond O18-H···O12 1.98 Å | 2.90 |
| 5 | C5-C6-C7-C8 -53°; C6-C7-C8-O9 -81°; C7-C8-O10-H32 6°; C6-C7-C11-O12 -94°; C7-C11-C13-N14 6°; C1 on C2 axial; C7 on C6 equatorial; hydrogen bond O10-H···O12 1.78 Å | 3.43 |

## C[C@H]1CCC[C@@H]([C@@H](C(=O)O)C(=O)c2nonc2O)C1

| conformer | shape | ΔE (kcal/mol) |
| --- | --- | --- |
| 1 | C5-C6-C7-C8 84°; C6-C7-C8-O9 102°; C7-C8-O10-H32 179°; C6-C7-C11-O12 -8°; C7-C11-C13-N14 -4°; C1 on C2 equatorial; C7 on C6 equatorial; hydrogen bond O18-H···O12 2.02 Å | 0.00 |
| 2 | C5-C6-C7-C8 169°; C6-C7-C8-O9 -100°; C7-C8-O10-H32 -178°; C6-C7-C11-O12 -19°; C7-C11-C13-N14 -4°; C1 on C2 equatorial; C7 on C6 equatorial; hydrogen bond O18-H···O12 2.00 Å | 0.44 |
| 3 | C5-C6-C7-C8 177°; C6-C7-C8-O9 -103°; C7-C8-O10-H32 12°; C6-C7-C11-O12 -71°; C7-C11-C13-N14 2°; C1 on C2 equatorial; C7 on C6 equatorial; hydrogen bond O10-H···O12 1.91 Å; hydrogen bond O18-H···O12 2.02 Å | 0.97 |
| 4 | C5-C6-C7-C8 71°; C6-C7-C8-O9 -81°; C7-C8-O10-H32 6°; C6-C7-C11-O12 -94°; C7-C11-C13-N14 4°; C1 on C2 equatorial; C7 on C6 equatorial; hydrogen bond O10-H···O12 1.80 Å; hydrogen bond O18-H···O12 2.02 Å | 1.04 |
| 5 | C5-C6-C7-C8 -72°; C6-C7-C8-O9 172°; C7-C8-O10-H32 -178°; C6-C7-C11-O12 89°; C7-C11-C13-N14 -1°; C1 on C2 equatorial; C7 on C6 equatorial; hydrogen bond O18-H···O12 1.96 Å | 1.88 |

## CC(C)[C@]1(N(O)/C=N/O)CCC[C@H](C)C1

| conformer | shape | ΔE (kcal/mol) |
| --- | --- | --- |
| 1 | C1-C2-C4-N5 174°; C2-C4-N5-O6 -84°; C4-N5-O6-H23 139°; C4-N5-C7-N8 -145°; C7-N8-O9-H25 175°; C2 on C4 equatorial; N5 on C4 axial; C14 on C13 equatorial; hydrogen bond O6-H···N8 1.92 Å | 0.00 |
| 2 | C1-C2-C4-N5 74°; C2-C4-N5-O6 77°; C4-N5-O6-H23 -142°; C4-N5-C7-N8 145°; C7-N8-O9-H25 -176°; C2 on C4 equatorial; N5 on C4 axial; C14 on C13 equatorial; hydrogen bond O6-H···N8 1.91 Å | 0.29 |
| 3 | C1-C2-C4-N5 173°; C2-C4-N5-O6 -79°; C4-N5-O6-H23 -102°; C4-N5-C7-N8 20°; C7-N8-O9-H25 177°; C2 on C4 equatorial; N5 on C4 axial; C14 on C13 equatorial | 1.93 |
| 4 | C1-C2-C4-N5 -66°; C2-C4-N5-O6 -75°; C4-N5-O6-H23 -157°; C4-N5-C7-N8 153°; C7-N8-O9-H25 -178°; C2 on C4 equatorial; N5 on C4 axial; C14 on C13 equatorial; hydrogen bond O6-H···N8 1.90 Å | 2.00 |
| 5 | C1-C2-C4-N5 -45°; C2-C4-N5-O6 88°; C4-N5-O6-H23 -72°; C4-N5-C7-N8 -11°; C7-N8-O9-H25 180°; C2 on C4 equatorial; N5 on C4 axial; C14 on C13 equatorial | 2.90 |

## CC(C)[C@]1(N(O)/C=N/O)CCC[C@@H](C)C1

| conformer | shape | ΔE (kcal/mol) |
| --- | --- | --- |
| 1 | C1-C2-C4-N5 -90°; C2-C4-N5-O6 -171°; C4-N5-O6-H23 -129°; C4-N5-C7-N8 136°; C7-N8-O9-H25 -177°; C2 on C4 axial; N5 on C4 equatorial; C14 on C13 equatorial; hydrogen bond O6-H···N8 1.89 Å | 0.00 |
| 2 | C1-C2-C4-N5 -40°; C2-C4-N5-O6 171°; C4-N5-O6-H23 130°; C4-N5-C7-N8 -136°; C7-N8-O9-H25 176°; C2 on C4 axial; N5 on C4 equatorial; C14 on C13 equatorial; hydrogen bond O6-H···N8 1.89 Å | 0.18 |
| 3 | C1-C2-C4-N5 -172°; C2-C4-N5-O6 -57°; C4-N5-O6-H23 145°; C4-N5-C7-N8 -146°; C7-N8-O9-H25 176°; hydrogen bond O6-H···N8 1.89 Å | 1.12 |
| 4 | C1-C2-C4-N5 66°; C2-C4-N5-O6 68°; C4-N5-O6-H23 131°; C4-N5-C7-N8 -136°; C7-N8-O9-H25 176°; hydrogen bond O6-H···N8 1.91 Å | 1.83 |
| 5 | C1-C2-C4-N5 -173°; C2-C4-N5-O6 -78°; C4-N5-O6-H23 138°; C4-N5-C7-N8 -143°; C7-N8-O9-H25 176°; hydrogen bond O6-H···N8 1.91 Å | 2.29 |